**Deprotonation enthalpies, computed (gas phase, 298.15 K, from a machine-learned potential, ±0.4 kcal/mol)**

COCNC(C)=O

ion formed: atom | deprotonation enthalpy (kcal/mol)
- COC[N-]C(C)=O: N | 357.2
- [CH2-]C(=O)NCOC: C | 371.6

COCOC(C)=O

- [CH2-]C(=O)OCOC: C | 366.0